# Conformers (calculated, isolated molecules, atoms numbered as in the SMILES, hydrogens last, from a machine-learned potential, ±0.004 eV)

## CSc1ccc(S)[nH]1

conformer: shape, energy above the lowest (eV)
- 1: C1-S2-C3-C4 7°; C5-C6-S7-H14 96°, 0.000
- 2: C1-S2-C3-C4 0°; C5-C6-S7-H14 1°, 0.160

## C=CCC(=S)C[S@@](C)=O

- 1: C1-C2-C3-C4 109°; C2-C3-C4-S5 119°; C3-C4-C6-S7 -71°; C4-C6-S7-C8 -52°, 0.000
- 2: C1-C2-C3-C4 -123°; C2-C3-C4-S5 -2°; C3-C4-C6-S7 -75°; C4-C6-S7-C8 -54°, 0.031
- 3: C1-C2-C3-C4 -104°; C2-C3-C4-S5 133°; C3-C4-C6-S7 -67°; C4-C6-S7-C8 -52°, 0.045
- 4: C1-C2-C3-C4 -112°; C2-C3-C4-S5 -112°; C3-C4-C6-S7 83°; C4-C6-S7-C8 -177°, 0.060
- 5: C1-C2-C3-C4 -112°; C2-C3-C4-S5 -104°; C3-C4-C6-S7 76°; C4-C6-S7-C8 77°, 0.092

## CN(C)Cc1cccc(C(=O)O)c1

- 1: C1-N2-C4-C5 -171°; N2-C4-C5-C6 56°; C8-C9-C10-O11 -178°; C9-C10-O12-H25 180°, 0.000
- 2: C1-N2-C4-C5 171°; N2-C4-C5-C6 -56°; C8-C9-C10-O11 -1°; C9-C10-O12-H25 -180°, 0.003
- 3: C1-N2-C4-C5 171°; N2-C4-C5-C6 123°; C8-C9-C10-O11 0°; C9-C10-O12-H25 180°, 0.011
- 4: C1-N2-C4-C5 64°; N2-C4-C5-C6 90°; C8-C9-C10-O11 -179°; C9-C10-O12-H25 -180°, 0.054
- 5: C1-N2-C4-C5 -63°; N2-C4-C5-C6 89°; C8-C9-C10-O11 1°; C9-C10-O12-H25 -180°, 0.056

## CC(=O)[C@@]12CCC[C@]1(C#CC1CCC1)CNCN2

- 1: C1-C2-C4-C5 150°; C2 on C4 equatorial; C5 on C4 axial; C7 on C8 equatorial; C9 on C8 axial, 0.000
- 2: C1-C2-C4-C5 147°; C2 on C4 equatorial; C5 on C4 axial; C7 on C8 equatorial; C9 on C8 axial, 0.001
- 3: C1-C2-C4-C5 -77°; C2 on C4 axial; C5 on C4 equatorial; C7 on C8 axial; C9 on C8 equatorial, 0.021
- 4: C1-C2-C4-C5 33°; C2 on C4 axial; C5 on C4 equatorial; C7 on C8 axial; C9 on C8 equatorial, 0.060
- 5: C1-C2-C4-C5 146°; C2 on C4 equatorial; C5 on C4 axial; C7 on C8 equatorial; C9 on C8 axial, 0.072

## C#CC[C@@H](C)N(N)c1ccc(OCc2cnnnc2SC)nn1

- 1: C2-C3-C4-C5 -174°; C3-C4-N6-N7 -50°; C4-N6-N7-H31 -47°; C4-N6-C8-C9 172°; C10-C11-O12-C13 178°, 0.000
- 2: C2-C3-C4-C5 170°; C3-C4-N6-N7 -69°; C4-N6-N7-H31 -108°; C4-N6-C8-C9 -51°; C10-C11-O12-C13 175°, 0.003
- 3: C2-C3-C4-C5 171°; C3-C4-N6-N7 -68°; C4-N6-N7-H31 138°; C4-N6-C8-C9 -49°; C10-C11-O12-C13 179°, 0.046
- 4: C2-C3-C4-C5 63°; C3-C4-N6-N7 -61°; C4-N6-N7-H31 -103°; C4-N6-C8-C9 168°; C10-C11-O12-C13 -177°, 0.127
- 5: C2-C3-C4-C5 -65°; C3-C4-N6-N7 -87°; C4-N6-N7-H31 100°; C4-N6-C8-C9 26°; C10-C11-O12-C13 -176°, 0.141

## C#CCCC(=O)Cc1ccc(C)cc1

- 1: C2-C3-C4-C5 179°; C3-C4-C5-O6 5°; C4-C5-C7-C8 78°; C5-C7-C8-C9 65°, 0.000
- 2: C2-C3-C4-C5 -70°; C3-C4-C5-O6 -23°; C4-C5-C7-C8 -73°; C5-C7-C8-C9 121°, 0.024
- 3: C2-C3-C4-C5 70°; C3-C4-C5-O6 33°; C4-C5-C7-C8 76°; C5-C7-C8-C9 -109°, 0.024
- 4: C2-C3-C4-C5 -67°; C3-C4-C5-O6 -47°; C4-C5-C7-C8 58°; C5-C7-C8-C9 -109°, 0.041
- 5: C2-C3-C4-C5 -65°; C3-C4-C5-O6 -63°; C4-C5-C7-C8 65°; C5-C7-C8-C9 -114°, 0.041